# Vibrations (calculated, isolated molecules, harmonic)

## CS(=O)(=O)c1[nH]ccc1F, C5H6FNO2S

Frequencies (harmonic, cm-1): 44, 105, 131, 224, 266, 290, 315, 333, 381, 499, 516, 532, 577, 654, 677, 682, 748, 790, 864, 908, 976, 982, 1073, 1081, 1164, 1193, 1256, 1327, 1356, 1382, 1444, 1460, 1462, 1487, 1526, 1617, 3059, 3165, 3177, 3270, 3285, 3652
Zero-point energy: 71.4 kcal/mol
Entropy at 298.15 K (vibrations below 60 cm^-1 counted as 60): 397.6 J/(mol K)
Rotational constants (GHz): 1.996, 1.008, 0.785

## C=Cc1ccc(NC(C)=O)nn1, C8H9N3O

Frequencies (harmonic, cm-1): 34, 42, 57, 83, 136, 165, 240, 312, 321, 364, 402, 476, 510, 551, 583, 631, 652, 668, 678, 785, 804, 866, 874, 933, 979, 1011, 1020, 1028, 1044, 1057, 1059, 1135, 1195, 1241, 1260, 1300, 1314, 1396, 1408, 1431, 1473, 1480, 1498, 1554, 1609, 1631, 1683, 1762, 3058, 3136, 3158, 3165, 3186, 3206, 3249, 3255, 3615
Zero-point energy: 102.6 kcal/mol
Entropy at 298.15 K (vibrations below 60 cm^-1 counted as 60): 445.8 J/(mol K)
Rotational constants (GHz): 3.340, 0.442, 0.392